**Vibrations, calculated (gas phase, harmonic)**

**CN(C)[C@H]1CC[C@@H](c2ccc(F)cc2)C1=O, C13H16FNO**

Vibrational wavenumbers, cm⁻¹: 28, 46, 53, 69, 120, 164, 185, 223, 238, 242, 286, 345, 366, 382, 404, 411, 425, 452, 501, 518, 550, 586, 621, 646, 674, 734, 783, 826, 831, 846, 855, 884, 912, 940, 958, 972, 994, 1027, 1036, 1052, 1068, 1093, 1111, 1123, 1153, 1176, 1180, 1193, 1198, 1216, 1235, 1264, 1278, 1291, 1302, 1320, 1324, 1332, 1345, 1359, 1366, 1445, 1451, 1476, 1491, 1498, 1501, 1505, 1518, 1525, 1552, 1643, 1659, 1798, 2953, 2958, 2979, 3038, 3048, 3069, 3090, 3092, 3120, 3128, 3141, 3148, 3168, 3182, 3212, 3216
Zero-point energy: 704 kJ/mol
Entropy at 298.15 K (vibrations below 60 cm^-1 counted as 60): 504.2 J/(mol K)
Rotational constants (GHz): 1.022, 0.308, 0.283

**O=C(O[C@H]1CNS[C@@H]1Cl)c1ccccc1, C10H10ClNO2S**

Vibrational wavenumbers, cm⁻¹: 27, 38, 47, 82, 113, 159, 180, 219, 256, 295, 318, 388, 409, 427, 449, 507, 553, 624, 654, 684, 698, 716, 720, 738, 812, 821, 865, 866, 909, 946, 958, 984, 1000, 1016, 1018, 1028, 1046, 1062, 1098, 1117, 1133, 1158, 1176, 1195, 1232, 1262, 1297, 1309, 1335, 1346, 1350, 1381, 1428, 1479, 1486, 1530, 1633, 1652, 1781, 3075, 3129, 3137, 3155, 3187, 3198, 3207, 3216, 3221, 3492
Zero-point energy: 497 kJ/mol
Entropy at 298.15 K (vibrations below 60 cm^-1 counted as 60): 487.0 J/(mol K)
Rotational constants (GHz): 1.068, 0.250, 0.221